Computed conformers (isolated molecules, atoms numbered as in the SMILES, hydrogens last, machine-learned potential, ±0.4 kJ/mol):

CN(C)/C(O)=C\C(=O)Cc1ccc(C#N)cc1:

conformer	shape	energy above the lowest (kJ/mol)
1	C1-N2-C4-O5 -37°; N2-C4-O5-H24 -27°; C4-C6-C7-O8 -10°; C6-C7-C9-C10 -89°; C7-C9-C10-C11 -74°	0.0
2	C1-N2-C4-O5 -41°; N2-C4-O5-H24 -27°; C4-C6-C7-O8 -11°; C6-C7-C9-C10 -85°; C7-C9-C10-C11 -69°	0.0
3	C1-N2-C4-O5 -141°; N2-C4-O5-H24 -165°; C4-C6-C7-O8 -168°; C6-C7-C9-C10 -125°; C7-C9-C10-C11 155°	9.7
4	C1-N2-C4-O5 -18°; N2-C4-O5-H24 165°; C4-C6-C7-O8 172°; C6-C7-C9-C10 -59°; C7-C9-C10-C11 127°	9.7
5	C1-N2-C4-O5 16°; N2-C4-O5-H24 -165°; C4-C6-C7-O8 -170°; C6-C7-C9-C10 73°; C7-C9-C10-C11 63°	9.8

CN(C)/C(O)=C/C(=O)Cc1ccc(Cl)cc1:

conformer	shape	energy above the lowest (kJ/mol)
1	C1-N2-C4-O5 -178°; N2-C4-O5-H23 -179°; C4-C6-C7-O8 0°; C6-C7-C9-C10 0°; C7-C9-C10-C11 -91°; hydrogen bond O5-H···O8 1.45 Å	0.0
2	C1-N2-C4-O5 -8°; N2-C4-O5-H23 -179°; C4-C6-C7-O8 -1°; C6-C7-C9-C10 -95°; C7-C9-C10-C11 -65°; hydrogen bond O5-H···O8 1.48 Å	2.0
3	C1-N2-C4-O5 -178°; N2-C4-O5-H23 -180°; C4-C6-C7-O8 -1°; C6-C7-C9-C10 -94°; C7-C9-C10-C11 117°; hydrogen bond O5-H···O8 1.48 Å	2.0
4	C1-N2-C4-O5 178°; N2-C4-O5-H23 178°; C4-C6-C7-O8 -2°; C6-C7-C9-C10 -93°; C7-C9-C10-C11 115°; hydrogen bond O5-H···O8 1.48 Å	2.1
5	C1-N2-C4-O5 7°; N2-C4-O5-H23 178°; C4-C6-C7-O8 -2°; C6-C7-C9-C10 -100°; C7-C9-C10-C11 -68°; hydrogen bond O5-H···O8 1.47 Å	2.1